## Calculated deprotonation enthalpies (gas phase, 298.15 K, from a machine-learned potential, ±2 kJ/mol)

### CC(=O)NCC(=O)OCCO

ion formed	atom	deprotonation enthalpy (kJ/mol)
CC(=O)[N-]CC(=O)OCCO	N	1438
CC(=O)N[CH-]C(=O)OCCO	C	1462
[CH2-]C(=O)NCC(=O)OCCO	C	1507
CC(=O)NCC(=O)OCC[O-]	O	1535

### CC(=O)CCCOC=O

ion formed	atom	deprotonation enthalpy (kJ/mol)
CC(=O)[CH-]CCOC=O	C	1507
[CH2-]C(=O)CCCOC=O	C	1518

### CC1CC(CO)CO1

ion formed	atom	deprotonation enthalpy (kJ/mol)
CC1CC(C[O-])CO1	O	1557

### NCC1CCCCC1F

ion formed	atom	deprotonation enthalpy (kJ/mol)
[NH-]CC1CCCCC1F	N	1641